Computed bonds broken and formed (gas phase, 298.15 K, bond dissociation enthalpies in kcal/mol, machine-learned potential, ±0.5 kcal/mol):

CCCC(O)CO + BrBr -> Br + CC(Br)CC(O)CO
Broken: H-C in CCCC(O)CO 98.0, Br-Br in BrBr 46.0
Formed: H-Br in Br 87.2, C-Br in CC(Br)CC(O)CO 71.4
ΔH = 144.0 - 158.6 = -14.6 kcal/mol

CN(C)C(O)C(O)CO + OO -> CN(C)C(O)C(O)C(O)O + O
Broken: C-H in CN(C)C(O)C(O)CO 93.8, O-O in OO 50.1
Formed: C-O in CN(C)C(O)C(O)C(O)O 97.8, H-O in O 118.6
ΔH = 143.9 - 216.4 = -72.5 kcal/mol